## Electron affinities of radicals, computed (gas phase, 298.15 K, ±0.6 kcal/mol)

radical: anion; electron affinity (kcal/mol)
Cc1ccc(C=NC(=O)CC[NH])cc1: Cc1ccc(C=NC(=O)CC[NH-])cc1; 26.9
CN(C)[C]1COC1=O: CN(C)[C-]1COC1=O; 28.9
O=C1CCC(F)C[C]1O: O=C1CCC(F)C[C-]1O; 35.9
COC(=O)[CH]N=C(COC(F)(F)F)OC: COC(=O)[CH-]N=C(COC(F)(F)F)OC; 44.1
CC(C)(C)c1cccc(NC(=O)[CH]S)c1: CC(C)(C)c1cccc(NC(=O)[CH-]S)c1; 45.9
C#CCCCC[S]: C#CCCCC[S-]; 50.0
O=C1[CH]CC(F)CC1O: O=C1[CH-]CC(F)CC1O; 51.9
Cc1ccc(C=NC(=O)[CH]CN)cc1: Cc1ccc(C=NC(=O)[CH-]CN)cc1; 53.2
[O]C1CC(F)CCC1=O: O=C1CCC(F)CC1[O-]; 64.9
CC(C)(C)c1cccc(NC(=O)C[S])c1: CC(C)(C)c1cccc(NC(=O)C[S-])c1; 66.3
CC(C)(C)c1cccc([N]C(=O)CS)c1: CC(C)(C)c1cccc([N-]C(=O)CS)c1; 69.3
[C]#CCCCCS: [C-]#CCCCCS; 71.8
O=C([N]c1ccon1)Nc1cnccn1: O=C([N-]c1ccon1)Nc1cnccn1; 80.3
O=C([N]c1cnccn1)Nc1ccon1: O=C([N-]c1cnccn1)Nc1ccon1; 82.5